Torsional profiles of COC1(C)OCCO1, computed (gas phase, the rest relaxed at each angle, atoms numbered as in the SMILES, hydrogens last, ±0.004 eV):

C1-O2-C3-C4 angle (degrees)  energy (eV)
-150                         0.082
-120                         0.145
-90                          0.068
-60                          0.027
-30                          0.119
0                            0.204
30                           0.119
60                           0.027
90                           0.068
120                          0.145
150                          0.082
180                          0.000